Geometry and vibrations (calculated, gas phase, Å, at the energy minimum)

CN(c1ccc2nc3cn[nH]c3nc2c1)c1cnns1, C12H9N7S:

29
CN(c1ccc2nc3cn[nH]c3nc2c1)c1cnns1
N 1.229 2.187 0.362
S 3.050 3.776 1.619
N 4.174 3.028 2.655
H 2.715 0.258 1.949
N -2.464 -0.795 -0.335
C 2.291 2.292 1.232
C -1.125 -0.597 -0.380
H -4.926 -2.118 -0.579
C -1.911 -3.018 -1.169
H -0.262 3.202 -0.666
C 1.637 -0.085 -0.431
N -0.604 -2.836 -1.215
H 0.983 4.230 0.046
C -0.207 -1.610 -0.811
C -2.808 -2.001 -0.729
C -0.622 0.664 0.034
N -4.015 -3.824 -1.267
C 1.183 -1.306 -0.824
N -4.047 -2.542 -0.810
C 0.724 0.918 0.016
H 2.690 0.149 -0.478
C 0.367 3.347 0.208
H 1.858 -2.072 -1.176
H -1.341 1.396 0.370
C 2.951 1.308 1.941
H -2.486 -5.100 -1.857
H -0.262 3.515 1.085
C -2.756 -4.127 -1.488
N 3.984 1.762 2.698

Harmonic vibrations (cm^-1): 26, 41, 61, 103, 105, 160, 181, 213, 222, 245, 299, 308, 323, 362, 400, 431, 445, 461, 486, 495, 516, 555, 568, 614, 630, 645, 661, 667, 742, 746, 755, 772, 803, 823, 833, 856, 864, 875, 883, 889, 925, 983, 995, 1082, 1093, 1137, 1142, 1149, 1155, 1191, 1215, 1244, 1265, 1295, 1315, 1326, 1355, 1370, 1377, 1386, 1435, 1458, 1468, 1499, 1500, 1510, 1516, 1540, 1551, 1606, 1640, 1677, 3020, 3100, 3149, 3200, 3211, 3215, 3254, 3265, 3688
Zero-point energy: 548 kJ/mol
Entropy at 298.15 K (vibrations below 60 cm^-1 counted as 60): 521.3 J/(mol K)
Rotational constants (GHz): 1.170, 0.133, 0.124

c1ccc(SC[C@@H]2CCC[C@H]3CCCO[C@@H]32)cc1, C16H22OS:

40
c1ccc(SC[C@@H]2CCC[C@H]3CCCO[C@@H]32)cc1
H -0.006 -0.562 1.361
C 1.150 0.609 -1.561
C 0.050 -0.445 -1.469
H -1.538 0.949 -1.858
C 2.188 3.270 -1.441
C -2.659 -2.821 0.910
H -2.673 -4.285 2.475
C -2.746 -1.467 0.588
H 2.847 2.732 0.555
C 2.619 2.248 -0.396
O 0.732 1.620 -2.465
S -2.690 -0.967 -1.110
C -2.744 -3.233 2.236
C -2.993 -0.945 2.933
H 1.344 3.852 -1.065
H -2.959 -2.617 4.282
C -2.902 -2.297 3.251
C 1.764 2.560 -2.714
H 1.218 -1.801 1.514
H 2.203 0.503 1.722
H -0.289 -2.289 -0.411
H 2.626 2.043 -3.157
H -2.516 -3.544 0.119
H -0.064 -0.884 -2.464
H -1.275 0.689 -0.144
H 1.368 3.258 -3.449
C 1.957 0.079 0.745
C -2.930 -0.532 1.609
H 2.049 0.122 -1.976
C 1.533 1.195 -0.203
H -3.130 -0.212 3.716
H 2.875 -0.379 0.361
C 0.875 -0.988 0.873
H -3.032 0.516 1.361
C -1.293 0.195 -1.113
H 0.647 1.692 0.207
H 3.536 1.750 -0.730
H 1.368 -2.043 -0.928
C 0.496 -1.539 -0.499
H 2.997 3.968 -1.665

Harmonic vibrations (cm^-1): 18, 41, 48, 92, 95, 146, 176, 195, 213, 257, 285, 315, 321, 350, 377, 384, 408, 417, 425, 464, 475, 500, 562, 570, 623, 633, 705, 711, 744, 758, 820, 828, 849, 856, 857, 890, 892, 920, 929, 935, 948, 988, 1005, 1007, 1016, 1028, 1044, 1045, 1058, 1081, 1088, 1094, 1120, 1126, 1128, 1146, 1159, 1172, 1182, 1196, 1215, 1227, 1240, 1263, 1268, 1283, 1305, 1305, 1318, 1340, 1344, 1346, 1365, 1369, 1377, 1380, 1385, 1400, 1402, 1413, 1418, 1466, 1473, 1483, 1488, 1494, 1498, 1507, 1509, 1513, 1621, 1632, 2927, 2977, 3005, 3008, 3020, 3021, 3034, 3036, 3042, 3063, 3070, 3078, 3081, 3087, 3096, 3106, 3135, 3178, 3182, 3192, 3198, 3208
Zero-point energy: 922 kJ/mol
Entropy at 298.15 K (vibrations below 60 cm^-1 counted as 60): 528.8 J/(mol K)
Rotational constants (GHz): 0.793, 0.218, 0.199